**Torsional energies (calculated, isolated molecules, the rest relaxed at each angle, atoms numbered as in the SMILES, hydrogens last, from a machine-learned potential, ±0.1 kcal/mol)**

**CN(C)C(=O)CCl**

C1-N2-C4-O5 angle (degrees)	energy (kcal/mol)
-165	0.1
-150	0.9
-135	2.5
-120	5.2
-105	9.8
-90	12.7
-75	12.1
-60	8.3
-45	4.5
-30	1.7
-15	0.2
0	0.0
15	0.2
30	1.7
45	4.5
60	8.3
75	12.1
90	12.7
105	9.8
120	5.2
135	2.5
150	0.9
165	0.1
180	0.0

**N#C[C@@H]1CCC=C[C@@H]1c1cccs1**

C7-C8-C9-C10 angle (degrees)	energy (kcal/mol)
-165	2.5
-150	3.2
-135	3.3
-120	3.2
-105	3.3
-90	3.4
-75	2.9
-60	1.7
-45	0.8
-30	0.7
-15	1.1
0	1.9
15	2.9
30	4.0
45	4.8
60	4.6
75	3.7
90	2.6
105	1.7
120	0.9
135	0.3
150	0.0
165	0.2
180	1.2

**C=CCc1cnco1**

C1-C2-C3-C4 angle (degrees)	energy (kcal/mol)
-165	1.6
-150	0.8
-135	0.2
-120	0.0
-105	0.2
-90	0.9
-75	1.6
-60	2.0
-45	1.5
-30	0.7
-15	0.2
0	0.1
15	0.2
30	0.7
45	1.5
60	2.0
75	1.6
90	0.9
105	0.2
120	0.0
135	0.2
150	0.8
165	1.6
180	1.9

**CC(=O)Oc1c[nH]c2ccccc12**

C2-O4-C5-C6 angle (degrees)	energy (kcal/mol)
-165	4.2
-150	2.8
-135	1.9
-120	1.7
-105	1.7
-90	1.8
-75	1.9
-60	1.7
-45	1.1
-30	0.5
-15	0.1
0	0.0
15	0.1
30	0.5
45	1.1
60	1.7
75	1.9
90	1.8
105	1.7
120	1.7
135	1.9
150	2.8
165	4.2
180	5.3

**C=CC[C@@H]1CCO1**

C2-C3-C4-C5 angle (degrees)	energy (kcal/mol)
-165	1.6
-150	2.9
-135	3.5
-120	2.9
-105	1.7
-90	0.5
-75	0.0
-60	0.5
-45	1.9
-30	3.4
-15	4.2
0	3.7
15	2.6
30	1.5
45	1.1
60	1.8
75	2.9
90	4.4
105	5.1
120	4.5
135	2.7
150	1.0
165	0.2
180	0.5

**CC(C)[C@@H]1CO1**

C1-C2-C4-C5 angle (degrees)	energy (kcal/mol)
-165	3.6
-150	3.7
-135	2.5
-120	1.3
-105	0.6
-90	0.7
-75	1.3
-60	2.4
-45	3.8
-30	3.9
-15	2.7
0	1.3
15	0.7
30	0.9
45	1.5
60	2.4
75	3.3
90	3.4
105	2.3
120	0.9
135	0.0
150	0.0
165	0.8
180	2.3